A relaxed molecule: computed positions (Å); atoms in the order of the SMILES, hydrogens last

CC(=O)CCN(C=O)C[Si](C)(C)C:

32
CC(=O)CCN(C=O)C[Si](C)(C)C
C 2.931 0.534 -3.440
C 1.728 0.173 -2.612
O 0.695 0.807 -2.670
C 1.876 -1.032 -1.711
C 0.771 -1.153 -0.676
N 0.847 -0.098 0.325
C 1.834 -0.163 1.239
O 2.691 -1.034 1.274
C -0.213 0.910 0.414
Si -1.767 0.317 1.319
C -2.987 1.730 1.335
C -2.514 -1.165 0.461
C -1.273 -0.151 3.057
H 2.669 1.291 -4.174
H 3.337 -0.349 -3.932
H 3.709 0.919 -2.780
H 1.880 -1.917 -2.357
H 2.849 -1.012 -1.219
H 0.857 -2.118 -0.177
H -0.200 -1.083 -1.159
H 1.802 0.665 1.963
H 0.191 1.767 0.962
H -0.428 1.268 -0.593
H -2.569 2.611 1.821
H -3.275 2.012 0.321
H -3.894 1.452 1.874
H -3.439 -1.459 0.959
H -2.754 -0.947 -0.581
H -1.842 -2.023 0.482
H -2.134 -0.518 3.620
H -0.862 0.702 3.598
H -0.519 -0.941 3.056

Bonds of each atom but hydrogen, with their lengths:
C1: C2 1.504, H14 1.086, H15 1.089, H16 1.090
C2: C1 1.504, O3 1.213, C4 1.512
O3: C2 1.213
C4: C2 1.512, C5 1.519, H17 1.096, H18 1.091
C5: C4 1.519, N6 1.456, H19 1.090, H20 1.087
N6: C5 1.456, C7 1.347, C9 1.465
C7: N6 1.347, O8 1.222, H21 1.100
O8: C7 1.222
C9: N6 1.465, Si10 1.894, H22 1.095, H23 1.090
Si10: C9 1.894, C11 1.867, C12 1.868, C13 1.866
C11: Si10 1.867, H24 1.090, H25 1.091, H26 1.091
C12: Si10 1.868, H27 1.091, H28 1.091, H29 1.090
C13: Si10 1.866, H30 1.092, H31 1.091, H32 1.092